Computed proton affinities (gas phase, 298.15 K, ±2 kJ/mol)

C#CC12CC1CCCCC2NC(C)=O

| ion formed | atom | proton affinity (kJ/mol) |
| --- | --- | --- |
| C#CC12CC1CCCCC2NC(C)=[OH+] | O | 913.6 |

C#CC12CCC(N(C)C)C1OC2

| ion formed | atom | proton affinity (kJ/mol) |
| --- | --- | --- |
| C#CC12CCC([NH+](C)C)C1OC2 | N | 986.9 |
| C#CC12CCC(N(C)C)C1[OH+]C2 | O | 840.5 |

C#CC12CCC1NCN2

| ion formed | atom | proton affinity (kJ/mol) |
| --- | --- | --- |
| C#CC12CCC1NC[NH2+]2 | N | 933.3 |
| C#CC12CCC1[NH2+]CN2 | N | 929.1 |

C#CC12CCCCC1CN2

| ion formed | atom | proton affinity (kJ/mol) |
| --- | --- | --- |
| C#CC12CCCCC1C[NH2+]2 | N | 955.6 |

C#CC12CCNCCC1C(C(=O)Oc1nccs1)NCC2

| ion formed | atom | proton affinity (kJ/mol) |
| --- | --- | --- |
| C#CC12CCNCCC1C(C(=O)Oc1nccs1)[NH2+]CC2 | N | 966.2 |
| C#CC12CCNC(C(=O)Oc3nccs3)C1CC[NH2+]CC2 | N | 963.4 |
| C#CC12CCNCCC1C(C(=O)Oc1[nH+]ccs1)NCC2 | N | 936.3 |
| C#CC12CCNCCC1C(C(=[OH+])Oc1nccs1)NCC2 | O | 871.6 |